Computed enthalpies of isomers (gas phase, 298.15 K, ±0.011 eV)

C6H7NO3

isomer: enthalpy above the lowest of these (eV)
O=C[C@H]1C(=O)N[C@@H]1[C@H]1CO1: 0.000
O=C[C@H]1C(=O)N[C@@H]1[C@@H]1CO1: 0.002
O=C[C@H]1C(=O)N[C@H]1[C@@H]1CO1: 0.039
O=C[C@H]1C(=O)N[C@H]1[C@H]1CO1: 0.061

C8H13F2N7OS2

NC(=O)N[C@H](Sc1nnsn1)[C@]1(C(F)F)CCN[C@@H]1N: 0.000
NC(=O)N[C@H](Sc1nnsn1)[C@@]1(C(F)F)CCN[C@@H]1N: 0.054
NC(=O)N[C@H](Sc1nnsn1)[C@]1(C(F)F)CCN[C@H]1N: 0.058
NC(=O)N[C@H](Sc1nnsn1)[C@@]1(C(F)F)CCN[C@H]1N: 0.083